## Effects of one substituent (computed, gas phase, 298.15 K, ±2 kJ/mol)

### Bond dissociation enthalpy

substituent,molecule,product,bond dissociation enthalpy (kJ/mol)
trifluoromethyl,CS(=O)(=O)CCCCCC(F)(F)F,CS(=O)(=O)CC[CH]CCC(F)(F)F + [H],415.5
methoxycarbonyl,COC(=O)CCCCCS(C)(=O)=O,COC(=O)CC[CH]CCS(C)(=O)=O + [H],413.2
methylsulfonyl,CS(=O)(=O)CCCCCS(C)(=O)=O,CS(=O)(=O)CC[CH]CCS(C)(=O)=O + [H],407.2
amino,CS(=O)(=O)CCCCCN,CS(=O)(=O)CC[CH]CCN + [H],411.2
ethynyl,C#CCCCCCS(C)(=O)=O,C#CCC[CH]CCS(C)(=O)=O + [H],416.0
acetamido,CC(=O)NCCCCCS(C)(=O)=O,CC(=O)NCC[CH]CCS(C)(=O)=O + [H],401.9
chloro,CS(=O)(=O)CCCCCCl,CS(=O)(=O)CC[CH]CCCl + [H],416.8
acetyl,CC(=O)CCCCCS(C)(=O)=O,CC(=O)CC[CH]CCS(C)(=O)=O + [H],413.7
hydroxy,CS(=O)(=O)CCCCCO,CS(=O)(=O)CC[CH]CCO + [H],400.7
aminomethyl,CS(=O)(=O)CCCCCCN,CS(=O)(=O)CC[CH]CCCN + [H],409.0
carboxy,CS(=O)(=O)CCCCCC(=O)O,CS(=O)(=O)CC[CH]CCC(=O)O + [H],406.1
methylthio,CSCCCCCS(C)(=O)=O,CSCC[CH]CCS(C)(=O)=O + [H],413.3
dimethylamino,CN(C)CCCCCS(C)(=O)=O,CN(C)CC[CH]CCS(C)(=O)=O + [H],403.2
fluoro,CS(=O)(=O)CCCCCF,CS(=O)(=O)CC[CH]CCF + [H],413.8
acetoxy,CC(=O)OCCCCCS(C)(=O)=O,CC(=O)OCC[CH]CCS(C)(=O)=O + [H],409.8
benzyl,CS(=O)(=O)CCCCCCc1ccccc1,CS(=O)(=O)CC[CH]CCCc1ccccc1 + [H],411.4
cyano,CS(=O)(=O)CCCCCC#N,CS(=O)(=O)CC[CH]CCC#N + [H],415.7
hydroxymethyl,CS(=O)(=O)CCCCCCO,CS(=O)(=O)CC[CH]CCCO + [H],404.0
H,CCCCCS(C)(=O)=O,CC[CH]CCS(C)(=O)=O + [H],415.3
carbamoyl,CS(=O)(=O)CCCCCC(N)=O,CS(=O)(=O)CC[CH]CCC(N)=O + [H],412.5
tert-butyl,CC(C)(C)CCCCCS(C)(=O)=O,CC(C)(C)CC[CH]CCS(C)(=O)=O + [H],413.4
formyl,CS(=O)(=O)CCCCCC=O,CS(=O)(=O)CC[CH]CCC=O + [H],410.8
mercapto,CS(=O)(=O)CCCCCS,CS(=O)(=O)CC[CH]CCS + [H],413.6
ethyl,CCCCCCCS(C)(=O)=O,CCCC[CH]CCS(C)(=O)=O + [H],415.1
bromo,CS(=O)(=O)CCCCCBr,CS(=O)(=O)CC[CH]CCBr + [H],413.9
methoxy,COCCCCCS(C)(=O)=O,COCC[CH]CCS(C)(=O)=O + [H],416.0
nitro,CS(=O)(=O)CCCCC[N+](=O)[O-],CS(=O)(=O)CC[CH]CC[N+](=O)[O-] + [H],413.2
vinyl,C=CCCCCCS(C)(=O)=O,C=CCC[CH]CCS(C)(=O)=O + [H],416.1
isopropyl,CC(C)CCCCCS(C)(=O)=O,CC(C)CC[CH]CCS(C)(=O)=O + [H],415.5
cyclopropyl,CS(=O)(=O)CCCCCC1CC1,CS(=O)(=O)CC[CH]CCC1CC1 + [H],413.2
phenyl,CS(=O)(=O)CCCCCc1ccccc1,CS(=O)(=O)CC[CH]CCc1ccccc1 + [H],406.8
methyl,CCCCCCS(C)(=O)=O,CCC[CH]CCS(C)(=O)=O + [H],415.4

substituent,molecule,product,bond dissociation enthalpy (kJ/mol)
acetoxy,CC(=O)OBCCO,CC(=O)O[B]CCO + [H],444.7
benzyl,OCCBCc1ccccc1,OCC[B]Cc1ccccc1 + [H],435.2
cyclobutyl,OCCBC1CCC1,OCC[B]C1CCC1 + [H],430.6
chloromethyl,OCCBCCl,OCC[B]CCl + [H],432.6
H,BCCO,[BH]CCO + [H],433.8
4-cyanophenyl,N#Cc1ccc(BCCO)cc1,N#Cc1ccc([B]CCO)cc1 + [H],438.5

### Deprotonation enthalpy

substituent,molecule,product,deprotonation enthalpy (kJ/mol)
methylsulfonyl,CC(C#N)CCS(C)(=O)=O,CC(C#N)C[CH-]S(C)(=O)=O,1493.1
acetyl,CC(=O)CCC(C)C#N,CC(=O)[CH-]CC(C)C#N,1492.1
carboxy,CC(C#N)CCC(=O)O,CC(C#N)C[CH-]C(=O)O,1502.6
formyl,CC(C#N)CCC=O,CC(C#N)C[CH-]C=O,1474.3
nitro,CC(C#N)CC[N+](=O)[O-],CC(C#N)C[CH-][N+](=O)[O-],1437.7
carbamoyl,CC(C#N)CCC(N)=O,CC(C#N)C[CH-]C(N)=O,1520.8
methoxycarbonyl,COC(=O)CCC(C)C#N,COC(=O)[CH-]CC(C)C#N,1507.7
cyano,CC(C#N)CCC#N,CC(C#N)C[CH-]C#N,1515.6